Enthalpies of homolysis of N#CC(Cl)Cl, calculated (isolated molecules, 298.15 K, ±0.4 kcal/mol):

| bond | radicals formed | enthalpy of homolysis (kcal/mol) |
| --- | --- | --- |
| C-C | [C]#N + Cl[CH]Cl | 105.3 |
| C-Cl | N#C[CH]Cl + [Cl] | 66.2 |
| C-H | N#C[C](Cl)Cl + [H] | 86.7 |